Calculated conformers (gas phase, atoms numbered as in the SMILES, hydrogens last, machine-learned potential, ±0.4 kJ/mol):

O=C([C@@H]1Cc2ccccc2C[C@H](C(F)F)C1)[C@]1(B(O)O)CCCS1:

{"conformer": "1", "shape": "O1-C2-C3-C4 78°; C11-C12-C13-F14 61°; O1-C2-C17-B18 -9°; C2-C17-B18-O19 15°; C17-B18-O19-H38 -7°; hydrogen bond O19-H···O1 1.84 Å", "delta_e_kj_per_mol": 0.0}
{"conformer": "2", "shape": "O1-C2-C3-C4 21°; C11-C12-C13-F14 60°; O1-C2-C17-B18 55°; C2-C17-B18-O19 143°; C17-B18-O19-H38 -6°; hydrogen bond O20-H···O1 1.96 Å", "delta_e_kj_per_mol": 6.3}
{"conformer": "3", "shape": "O1-C2-C3-C4 25°; C11-C12-C13-F14 -57°; O1-C2-C17-B18 61°; C2-C17-B18-O19 63°; C17-B18-O19-H38 -180°", "delta_e_kj_per_mol": 17.0}
{"conformer": "4", "shape": "O1-C2-C3-C4 70°; C11-C12-C13-F14 60°; O1-C2-C17-B18 109°; C2-C17-B18-O19 37°; C17-B18-O19-H38 176°", "delta_e_kj_per_mol": 22.9}
{"conformer": "5", "shape": "O1-C2-C3-C4 56°; C11-C12-C13-F14 177°; O1-C2-C17-B18 -122°; C2-C17-B18-O19 -140°; C17-B18-O19-H38 -177°", "delta_e_kj_per_mol": 36.1}

C#Cc1ccc([C@@H]2CO2)o1:

{"conformer": "1", "shape": "C5-C6-C7-C8 60°", "delta_e_kj_per_mol": 0.0}
{"conformer": "2", "shape": "C5-C6-C7-C8 -10°", "delta_e_kj_per_mol": 2.8}

O=C/C(=N/O)c1cccnn1:

{"conformer": "1", "shape": "O1-C2-C3-N4 180°; C3-N4-O5-H13 0°; C2-C3-C6-C7 -1°; hydrogen bond O5-H···N11 1.65 Å", "delta_e_kj_per_mol": 0.0}
{"conformer": "2", "shape": "O1-C2-C3-N4 174°; C3-N4-O5-H13 180°; C2-C3-C6-C7 53°", "delta_e_kj_per_mol": 26.2}
{"conformer": "3", "shape": "O1-C2-C3-N4 169°; C3-N4-O5-H13 -177°; C2-C3-C6-C7 121°", "delta_e_kj_per_mol": 27.3}
{"conformer": "4", "shape": "O1-C2-C3-N4 -173°; C3-N4-O5-H13 178°; C2-C3-C6-C7 -96°", "delta_e_kj_per_mol": 28.4}

CC(=O)OC1CCN(S(C)(=O)=O)CC1:

{"conformer": "1", "shape": "C1-C2-O4-C5 -180°; C2-O4-C5-C6 81°; C7-N8-S9-C10 70°; O4 on C5 axial; S9 on N8 equatorial", "delta_e_kj_per_mol": 0.0}
{"conformer": "2", "shape": "C1-C2-O4-C5 -180°; C2-O4-C5-C6 81°; C7-N8-S9-C10 -70°; O4 on C5 equatorial; S9 on N8 equatorial", "delta_e_kj_per_mol": 0.7}
{"conformer": "3", "shape": "C1-C2-O4-C5 179°; C2-O4-C5-C6 -81°; C7-N8-S9-C10 89°; O4 on C5 equatorial; S9 on N8 axial", "delta_e_kj_per_mol": 5.0}
{"conformer": "4", "shape": "C1-C2-O4-C5 -179°; C2-O4-C5-C6 80°; C7-N8-S9-C10 -84°; O4 on C5 axial; S9 on N8 equatorial", "delta_e_kj_per_mol": 6.7}
{"conformer": "5", "shape": "C1-C2-O4-C5 -180°; C2-O4-C5-C6 -157°; C7-N8-S9-C10 -79°; O4 on C5 equatorial; S9 on N8 axial", "delta_e_kj_per_mol": 7.2}

O=S(=O)(N[C@@]12CNC[C@@H]1CCN2)c1cccnc1:

{"conformer": "1", "shape": "O1-S2-N4-C5 160°; S2-N4-C5-C6 180°; O1-S2-C13-C14 -141°", "delta_e_kj_per_mol": 0.0}
{"conformer": "2", "shape": "O1-S2-N4-C5 174°; S2-N4-C5-C6 54°; O1-S2-C13-C14 143°", "delta_e_kj_per_mol": 0.0}
{"conformer": "3", "shape": "O1-S2-N4-C5 -21°; S2-N4-C5-C6 -59°; O1-S2-C13-C14 -8°", "delta_e_kj_per_mol": 0.6}
{"conformer": "4", "shape": "O1-S2-N4-C5 -177°; S2-N4-C5-C6 82°; O1-S2-C13-C14 31°; hydrogen bond N12-H···O3 2.11 Å", "delta_e_kj_per_mol": 3.7}

O=S(=O)(N[C@@]12CNC[C@H]1CCN2)c1cccnc1:

{"conformer": "1", "shape": "O1-S2-N4-C5 -21°; S2-N4-C5-C6 93°; O1-S2-C13-C14 -9°", "delta_e_kj_per_mol": 0.0}
{"conformer": "2", "shape": "O1-S2-N4-C5 54°; S2-N4-C5-C6 93°; O1-S2-C13-C14 165°; hydrogen bond N12-H···O1 2.18 Å", "delta_e_kj_per_mol": 1.4}
{"conformer": "3", "shape": "O1-S2-N4-C5 152°; S2-N4-C5-C6 71°; O1-S2-C13-C14 -125°", "delta_e_kj_per_mol": 1.8}
{"conformer": "4", "shape": "O1-S2-N4-C5 51°; S2-N4-C5-C6 85°; O1-S2-C13-C14 -15°; hydrogen bond N12-H···O1 2.17 Å", "delta_e_kj_per_mol": 7.0}
{"conformer": "5", "shape": "O1-S2-N4-C5 -25°; S2-N4-C5-C6 78°; O1-S2-C13-C14 14°", "delta_e_kj_per_mol": 7.8}